## Proton affinities of OCC1C2C=CC21 (computed, gas phase, 298.15 K, ±0.019 eV)

| ion formed | atom | proton affinity (eV) |
| --- | --- | --- |
| [OH2+]CC1C2C=CC21 | O | 8.278 |